## Calculated bond dissociation enthalpies (isolated molecules, 298.15 K, ±2 kJ/mol)

### C=CCC(C=C)SC=CC

bond	radicals formed	bond dissociation enthalpy (kJ/mol)
C-S	C=C[CH]CC=C + CC=C[S]	219.4
C-C	[CH2]C=C + C=C[CH]SC=CC	237.8
C-H	C=CC[C](C=C)SC=CC + [H]	339.3
C-H	[CH2]C=CSC(C=C)CC=C + [H]	352.0
C-H	C=C[CH]C(C=C)SC=CC + [H]	357.3
C-S	C=CCC([S])C=C + [CH]=CC	363.8
C-C	C=CC[CH]SC=CC + [CH]=C	394.4
C-C	[CH]=C + [CH2]C(C=C)SC=CC	419.4
C-C	[CH]=CSC(C=C)CC=C + [CH3]	426.1
C-H	C=CCC(C=C)S[C]=CC + [H]	434.5
C-H	C=[C]C(CC=C)SC=CC + [H]	452.5
C-H	C=CCC(C=C)SC=[C]C + [H]	452.5
C-H	C=[C]CC(C=C)SC=CC + [H]	453.4
C-H	[CH]=CC(CC=C)SC=CC + [H]	466.8
C-H	[CH]=CCC(C=C)SC=CC + [H]	466.9

### C=CCC(C=C)SC=CC1CO1

bond	radicals formed	bond dissociation enthalpy (kJ/mol)
C-S	C=C[CH]CC=C + [S]C=CC1CO1	225.5
C-C	[CH2]C=C + C=C[CH]SC=CC1CO1	242.7
C-H	C=CC[C](C=C)SC=CC1CO1 + [H]	342.9
C-H	C=C[CH]C(C=C)SC=CC1CO1 + [H]	359.7
C-S	C=CCC([S])C=C + [CH]=CC1CO1	369.9
C-H	C=CCC(C=C)SC=C[C]1CO1 + [H]	387.0
C-C	C=CC[CH]SC=CC1CO1 + [CH]=C	400.8
C-C	[CH]=C + [CH2]C(C=C)SC=CC1CO1	422.2
C-H	C=CCC(C=C)SC=CC1[CH]O1 + [H]	441.7
C-H	C=CCC(C=C)S[C]=CC1CO1 + [H]	441.9
C-C	[CH]=CSC(C=C)CC=C + [CH]1CO1	454.4
C-H	C=[C]CC(C=C)SC=CC1CO1 + [H]	457.5
C-H	C=[C]C(CC=C)SC=CC1CO1 + [H]	460.8
C-H	C=CCC(C=C)SC=[C]C1CO1 + [H]	465.4
C-H	[CH]=CCC(C=C)SC=CC1CO1 + [H]	469.6
C-H	[CH]=CC(CC=C)SC=CC1CO1 + [H]	469.9

### C=CCC(C=C)SC=CCCl

bond	radicals formed	bond dissociation enthalpy (kJ/mol)
C-S	C=C[CH]CC=C + [S]C=CCCl	230.1
C-C	[CH2]C=C + C=C[CH]SC=CCCl	243.8
C-Cl	[CH2]C=CSC(C=C)CC=C + [Cl]	280.6
C-H	C=CCC(C=C)SC=C[CH]Cl + [H]	344.2
C-H	C=CC[C](C=C)SC=CCCl + [H]	345.0
C-H	C=C[CH]C(C=C)SC=CCCl + [H]	360.5
C-S	C=CCC([S])C=C + [CH]=CCCl	369.3
C-C	C=CC[CH]SC=CCCl + [CH]=C	398.5
C-C	[CH]=CSC(C=C)CC=C + [CH2]Cl	419.7
C-C	[CH]=C + [CH2]C(C=C)SC=CCCl	421.7
C-H	C=CCC(C=C)S[C]=CCCl + [H]	433.1
C-H	C=[C]CC(C=C)SC=CCCl + [H]	452.5
C-H	C=[C]C(CC=C)SC=CCCl + [H]	455.4
C-H	C=CCC(C=C)SC=[C]CCl + [H]	458.8
C-H	[CH]=CC(CC=C)SC=CCCl + [H]	466.6
C-H	[CH]=CCC(C=C)SC=CCCl + [H]	466.9

### C=CCC(C=C)SC=CCc1ccccc1

bond	radicals formed	bond dissociation enthalpy (kJ/mol)
C-S	C=C[CH]CC=C + [S]C=CCc1ccccc1	223.3
C-C	[CH2]C=C + C=C[CH]SC=CCc1ccccc1	241.7
C-H	C=CCC(C=C)SC=C[CH]c1ccccc1 + [H]	338.8
C-H	C=CC[C](C=C)SC=CCc1ccccc1 + [H]	341.7
C-C	[CH2]C=CSC(C=C)CC=C + [c]1ccccc1	358.1
C-H	C=C[CH]C(C=C)SC=CCc1ccccc1 + [H]	358.6
C-S	C=CCC([S])C=C + [CH]=CCc1ccccc1	368.1
C-C	[CH]=CSC(C=C)CC=C + [CH2]c1ccccc1	375.8
C-C	C=CC[CH]SC=CCc1ccccc1 + [CH]=C	396.4
C-C	[CH]=C + [CH2]C(C=C)SC=CCc1ccccc1	418.9
C-H	C=CCC(C=C)S[C]=CCc1ccccc1 + [H]	431.6
C-H	C=[C]CC(C=C)SC=CCc1ccccc1 + [H]	453.4
C-H	C=CCC(C=C)SC=[C]Cc1ccccc1 + [H]	454.6
C-H	C=[C]C(CC=C)SC=CCc1ccccc1 + [H]	455.4
C-H	[CH]=CC(CC=C)SC=CCc1ccccc1 + [H]	464.3
C-H	[CH]=CCC(C=C)SC=CCc1ccccc1 + [H]	467.4
C-H	C=CCC(C=C)SC=CCc1c[c]ccc1 + [H]	471.2
C-H	C=CCC(C=C)SC=CCc1[c]cccc1 + [H]	471.7
C-H	C=CCC(C=C)SC=CCc1cc[c]cc1 + [H]	472.9

### C=CCC(C=C)SC=CN(C)C

bond	radicals formed	bond dissociation enthalpy (kJ/mol)
C-S	C=C[CH]CC=C + CN(C)C=C[S]	186.1
C-C	[CH2]C=C + C=C[CH]SC=CN(C)C	235.0
C-N	C=CCC(C=C)SC=C[N]C + [CH3]	267.1
C-H	C=CC[C](C=C)SC=CN(C)C + [H]	334.5
C-H	C=C[CH]C(C=C)SC=CN(C)C + [H]	353.9
C-S	C=CCC([S])C=C + [CH]=CN(C)C	366.1
C-H	[CH2]N(C)C=CSC(C=C)CC=C + [H]	380.4
C-C	C=CC[CH]SC=CN(C)C + [CH]=C	391.6
C-N	[CH]=CSC(C=C)CC=C + C[N]C	400.0
C-C	[CH]=C + [CH2]C(C=C)SC=CN(C)C	416.2
C-H	C=CCC(C=C)S[C]=CN(C)C + [H]	426.3
C-H	C=CCC(C=C)SC=[C]N(C)C + [H]	435.1
C-H	C=[C]CC(C=C)SC=CN(C)C + [H]	452.7
C-H	C=[C]C(CC=C)SC=CN(C)C + [H]	454.5
C-H	[CH]=CCC(C=C)SC=CN(C)C + [H]	462.0
C-H	[CH]=CC(CC=C)SC=CN(C)C + [H]	464.5

### C=CCC=CSC(C#N)C=C

bond	radicals formed	bond dissociation enthalpy (kJ/mol)
C-S	C=CCC=C[S] + C=C[CH]C#N	191.9
C-H	C=C[CH]C=CSC(C#N)C=C + [H]	318.4
C-H	C=CCC=CS[C](C#N)C=C + [H]	330.9
C-C	[CH]=C + [CH2]C=CSC(C#N)C=C	351.1
C-C	C=CCC=CS[CH]C#N + [CH]=C	355.6
C-C	[CH2]C=C + [CH]=CSC(C#N)C=C	363.9
C-S	[CH]=CCC=C + C=CC([S])C#N	371.8
C-C	C=C[CH]SC=CCC=C + [C]#N	417.6
C-H	C=CCC=[C]SC(C#N)C=C + [H]	437.8
C-H	C=CC[C]=CSC(C#N)C=C + [H]	450.6
C-H	C=[C]CC=CSC(C#N)C=C + [H]	452.5
C-H	C=[C]C(C#N)SC=CCC=C + [H]	464.7
C-H	[CH]=CCC=CSC(C#N)C=C + [H]	465.7
C-H	[CH]=CC(C#N)SC=CCC=C + [H]	470.3

### C=CCC=CSC(C=C)OC(F)(F)F

bond	radicals formed	bond dissociation enthalpy (kJ/mol)
C-S	C=CCC=C[S] + C=C[CH]OC(F)(F)F	209.5
C-H	C=C[CH]C=CSC(C=C)OC(F)(F)F + [H]	318.0
C-O	C=C[CH]SC=CCC=C + [O]C(F)(F)F	331.0
C-C	[CH]=C + [CH2]C=CSC(C=C)OC(F)(F)F	349.2
C-H	C=CCC=CS[C](C=C)OC(F)(F)F + [H]	353.2
C-C	[CH2]C=C + [CH]=CSC(C=C)OC(F)(F)F	363.3
C-S	[CH]=CCC=C + C=CC([S])OC(F)(F)F	363.8
C-C	C=CCC=CS[CH]OC(F)(F)F + [CH]=C	402.2
C-O	C=CCC=CSC([O])C=C + F[C](F)F	409.7
C-H	C=CCC=[C]SC(C=C)OC(F)(F)F + [H]	435.9
C-H	C=CC[C]=CSC(C=C)OC(F)(F)F + [H]	450.9
C-H	C=[C]CC=CSC(C=C)OC(F)(F)F + [H]	451.5
C-H	C=[C]C(OC(F)(F)F)SC=CCC=C + [H]	462.9
C-H	[CH]=CCC=CSC(C=C)OC(F)(F)F + [H]	466.2
C-H	[CH]=CC(OC(F)(F)F)SC=CCC=C + [H]	470.0
C-F	C=CCC=CSC(C=C)O[C](F)F + [F]	531.0

### C=CCC=CSC(C=C)S(C)(=O)=O

bond	radicals formed	bond dissociation enthalpy (kJ/mol)
C-S	C=C[CH]SC=CCC=C + C[S](=O)=O	219.3
C-S	C=CCC=C[S] + C=C[CH]S(C)(=O)=O	219.7
C-S	C=CCC=CSC(C=C)[S](=O)=O + [CH3]	298.0
C-H	C=C[CH]C=CSC(C=C)S(C)(=O)=O + [H]	311.8
C-H	C=CCC=CS[C](C=C)S(C)(=O)=O + [H]	339.6
C-C	[CH]=C + [CH2]C=CSC(C=C)S(C)(=O)=O	348.3
C-C	[CH2]C=C + [CH]=CSC(C=C)S(C)(=O)=O	360.4
C-S	[CH]=CCC=C + C=CC([S])S(C)(=O)=O	368.7
C-C	C=CCC=CS[CH]S(C)(=O)=O + [CH]=C	386.2
C-H	[CH2]S(=O)(=O)C(C=C)SC=CCC=C + [H]	436.7
C-H	C=CCC=[C]SC(C=C)S(C)(=O)=O + [H]	441.3
C-H	C=[C]CC=CSC(C=C)S(C)(=O)=O + [H]	452.6
C-H	C=CC[C]=CSC(C=C)S(C)(=O)=O + [H]	453.0
C-H	C=[C]C(SC=CCC=C)S(C)(=O)=O + [H]	453.5
C-H	[CH]=CCC=CSC(C=C)S(C)(=O)=O + [H]	466.2
C-H	[CH]=CC(SC=CCC=C)S(C)(=O)=O + [H]	468.5